## Computed tautomeric equilibria (gas phase, 298.15 K, ±1.5 kJ/mol)

tautomer A: tautomer B | ΔH (A to B) (kJ/mol) | ΔG (A to B) (kJ/mol)
C=C(O)c1ccoc1: CC(=O)c1ccoc1 | -50 | -53